Proton affinities, computed (isolated molecules, 298.15 K, from a machine-learned potential, ±2 kJ/mol)

**CC(=O)C=CBr**

ion formed: atom | proton affinity (kJ/mol)
- CC(=[OH+])C=CBr: O | 834

**CC(=O)C=CC(=O)OO**

- CC(=[OH+])C=CC(=O)OO: O | 793

**CC(=O)C=CC1CCC1**

- CC(=[OH+])C=CC1CCC1: O | 869